Conformers (calculated, isolated molecules, atoms numbered as in the SMILES, hydrogens last, ±0.004 eV)

**CC(=O)N[C@H]1C[C@H](C(N)=O)[C@H]2CCSC[C@]23COC[C@H]13**

| conformer | shape | energy above the lowest (eV) |
| --- | --- | --- |
| 1 | C1-C2-N4-C5 -179°; C2-N4-C5-C6 74°; C6-C7-C8-N9 -27°; C7-C8-N9-H29 180°; hydrogen bond N9-H···O3 2.04 Å | 0.000 |
| 2 | C1-C2-N4-C5 179°; C2-N4-C5-C6 75°; C6-C7-C8-N9 -28°; C7-C8-N9-H29 12°; hydrogen bond N9-H···O3 2.04 Å | 0.002 |
| 3 | C1-C2-N4-C5 172°; C2-N4-C5-C6 76°; C6-C7-C8-N9 108°; C7-C8-N9-H29 -170°; N4 on C5 axial; C8 on C7 equatorial; C12 on C11 equatorial; C15 on C16 axial; C17 on C16 equatorial; C19 on C20 axial; C7 on C11 axial; C17 on C16 axial; C20 on C16 equatorial | 0.154 |
| 4 | C1-C2-N4-C5 -175°; C2-N4-C5-C6 161°; C6-C7-C8-N9 -62°; C7-C8-N9-H29 -11°; N4 on C5 axial; C8 on C7 equatorial; C12 on C11 equatorial; C15 on C16 axial; C17 on C16 equatorial; C19 on C20 axial; C7 on C11 axial; C17 on C16 axial; C20 on C16 equatorial | 0.164 |
| 5 | C1-C2-N4-C5 -175°; C2-N4-C5-C6 83°; C6-C7-C8-N9 -44°; C7-C8-N9-H29 14° | 0.214 |

**CC(=O)N[C@H]1C[C@H](C(N)=O)[C@H]2CCSC[C@@]23COC[C@H]13**

| conformer | shape | energy above the lowest (eV) |
| --- | --- | --- |
| 1 | C1-C2-N4-C5 -179°; C2-N4-C5-C6 162°; C6-C7-C8-N9 129°; C7-C8-N9-H29 1° | 0.000 |
| 2 | C1-C2-N4-C5 177°; C2-N4-C5-C6 -64°; C6-C7-C8-N9 123°; C7-C8-N9-H29 -8° | 0.002 |
| 3 | C1-C2-N4-C5 180°; C2-N4-C5-C6 -61°; C6-C7-C8-N9 113°; C7-C8-N9-H29 -9° | 0.098 |
| 4 | C1-C2-N4-C5 -180°; C2-N4-C5-C6 -64°; C6-C7-C8-N9 123°; C7-C8-N9-H29 -9° | 0.100 |
| 5 | C1-C2-N4-C5 -179°; C2-N4-C5-C6 160°; C6-C7-C8-N9 131°; C7-C8-N9-H29 5° | 0.101 |

**CC(=O)N[C@H]1C[C@H](C(N)=O)[C@H]2CCSC[C@@]23COC[C@@H]13**

| conformer | shape | energy above the lowest (eV) |
| --- | --- | --- |
| 1 | C1-C2-N4-C5 175°; C2-N4-C5-C6 73°; C6-C7-C8-N9 92°; C7-C8-N9-H29 -168°; N4 on C5 axial; C8 on C7 equatorial; C12 on C11 equatorial; C15 on C16 equatorial; C17 on C16 axial; C19 on C20 equatorial; C7 on C11 equatorial; C17 on C16 axial; C20 on C16 equatorial; hydrogen bond N4-H···O18 1.98 Å | 0.000 |
| 2 | C1-C2-N4-C5 -178°; C2-N4-C5-C6 75°; C6-C7-C8-N9 -28°; C7-C8-N9-H29 12°; hydrogen bond N9-H···O3 2.00 Å | 0.029 |
| 3 | C1-C2-N4-C5 177°; C2-N4-C5-C6 76°; C6-C7-C8-N9 -46°; C7-C8-N9-H29 21°; N4 on C5 axial; C8 on C7 equatorial; C12 on C11 equatorial; C15 on C16 equatorial; C17 on C16 axial; C19 on C20 equatorial; C7 on C11 equatorial; C17 on C16 axial; C20 on C16 equatorial; hydrogen bond N4-H···O18 2.01 Å | 0.095 |
| 4 | C1-C2-N4-C5 -176°; C2-N4-C5-C6 161°; C6-C7-C8-N9 113°; C7-C8-N9-H29 -177° | 0.098 |